## Isomers, calculated (isolated molecules, 298.15 K)

### C15H15NO2 (±0.3 kcal/mol)

isomer,ΔH relative to the lowest isomer listed (kcal/mol)
C=C[C@@H](O/C=C\c1ccco1)c1ccc(N)cc1,0.0
C=C[C@@H](O/C=C/c1ccco1)c1ccc(N)cc1,0.9

### C6H8N2O3 (±0.5 kcal/mol)

isomer,ΔH relative to the lowest isomer listed (kcal/mol)
CC(=O)[C@@H](O)Cc1nnco1,0.0
CC(C)c1nc([N+](=O)[O-])co1,52.4
NC(=O)/C=C/[C@@H]1C[C@H]1[N+](=O)[O-],59.6

### C8H15BrO (±0.2 kcal/mol)

isomer,ΔH relative to the lowest isomer listed (kcal/mol)
CC(C)(C)[C@@H](Br)C[C@H]1CO1,0.0
CC(C)(C)[C@@H](Br)C[C@@H]1CO1,0.8